Distorted molecules: calculated positions (bohr) and forces (hartree/bohr, ±0.00018); atoms in the order of the SMILES, hydrogens last

# N#CCCC(=O)/C=C/C=O

Energy above the relaxed shape: 0.1243 hartree

Positions:
N1 0.962 7.846 -2.867
C2 -0.124 6.192 -2.557
C3 -1.667 3.975 -2.005
C4 -0.270 1.731 -0.704
C5 -1.733 -0.540 -0.303
O6 -3.999 -0.248 -0.896
C7 -0.446 -2.585 1.088
C8 1.661 -2.873 1.784
C9 2.723 -5.361 3.218
O10 4.855 -5.393 3.804
H11 -3.432 4.316 -0.924
H12 -2.459 3.135 -3.838
H13 0.583 2.588 1.171
H14 1.376 0.942 -1.917
H15 -1.885 -4.588 1.168
H16 3.085 -1.491 1.525
H17 1.107 -6.822 3.360

Forces:
N1 0.1621 0.2436 -0.0485
C2 -0.1666 -0.2486 0.0572
C3 -0.0258 -0.0471 -0.0254
C4 0.0784 0.0474 0.0012
C5 -0.0588 0.0447 0.0097
O6 0.0288 -0.0488 0.0143
C7 -0.2921 -0.0693 -0.0866
C8 0.2328 -0.0539 0.0927
C9 -0.0729 0.0427 -0.0469
O10 0.0329 -0.0185 0.0191
H11 0.0164 0.0091 -0.0040
H12 0.0128 0.0177 0.0210
H13 -0.0112 -0.0260 -0.0342
H14 -0.0154 0.0261 0.0176
H15 0.0362 0.0602 0.0043
H16 0.0163 0.0129 0.0025
H17 0.0260 0.0078 0.0062

# CO[C@H](O)/C=C/C(=O)CF

Energy above the relaxed shape: 0.0118 hartree

Positions:
C1 1.437 3.716 4.574
O2 0.618 2.239 2.367
C3 2.631 1.173 1.070
O4 4.096 3.007 -0.157
C5 1.609 -0.684 -0.723
C6 -0.878 -1.237 -1.010
C7 -1.549 -3.112 -2.888
O8 -0.154 -4.250 -4.339
C9 -4.454 -3.736 -3.262
F10 -5.915 -2.286 -1.735
H11 -0.274 4.485 5.356
H12 2.425 2.592 5.889
H13 2.633 5.265 3.825
H14 3.822 0.304 2.371
H15 3.028 3.767 -1.402
H16 3.020 -1.664 -1.901
H17 -2.292 -0.401 0.160
H18 -4.679 -5.680 -2.804
H19 -4.949 -3.447 -5.216

Forces:
C1 -0.0085 0.0154 -0.0528
O2 -0.0023 0.0124 0.0264
C3 -0.0225 0.0229 -0.0079
O4 0.0068 -0.0007 0.0005
C5 -0.0127 -0.0189 -0.0181
C6 0.0388 0.0039 0.0061
C7 -0.0373 -0.0240 -0.0362
O8 0.0016 0.0107 0.0158
C9 0.0403 0.0121 0.0038
F10 -0.0130 0.0077 0.0082
H11 -0.0038 0.0011 0.0044
H12 0.0116 -0.0153 0.0148
H13 -0.0048 -0.0083 0.0110
H14 0.0285 -0.0177 0.0225
H15 -0.0021 0.0030 -0.0046
H16 -0.0096 0.0055 0.0047
H17 -0.0058 0.0037 0.0023
H18 -0.0045 -0.0173 0.0053
H19 -0.0007 0.0038 -0.0062